Conformers of Cc1ccc(C[C@@H](CO)CCO)cc1 (computed, gas phase, atoms numbered as in the SMILES, hydrogens last, machine-learned potential, ±0.4 kJ/mol)

| conformer | shape | relative energy (kJ/mol) |
| --- | --- | --- |
| 1 | C4-C5-C6-C7 79°; C5-C6-C7-C8 64°; C6-C7-C8-O9 66°; C7-C8-O9-H25 79°; C6-C7-C10-C11 -173°; hydrogen bond O9-H···O12 2.03 Å | 0.00 |
| 2 | C4-C5-C6-C7 105°; C5-C6-C7-C8 175°; C6-C7-C8-O9 69°; C7-C8-O9-H25 79°; C6-C7-C10-C11 -175°; hydrogen bond O9-H···O12 2.03 Å | 0.89 |
| 3 | C4-C5-C6-C7 113°; C5-C6-C7-C8 175°; C6-C7-C8-O9 55°; C7-C8-O9-H25 67°; C6-C7-C10-C11 -59°; hydrogen bond O9-H···O12 1.85 Å | 2.18 |
| 4 | C4-C5-C6-C7 -69°; C5-C6-C7-C8 173°; C6-C7-C8-O9 -162°; C7-C8-O9-H25 -70°; C6-C7-C10-C11 173°; hydrogen bond O9-H···O12 1.84 Å | 2.33 |
| 5 | C4-C5-C6-C7 109°; C5-C6-C7-C8 172°; C6-C7-C8-O9 -161°; C7-C8-O9-H25 174°; C6-C7-C10-C11 169°; hydrogen bond O12-H···O9 1.86 Å | 4.24 |